Relaxed molecules: calculated positions (Å); atoms in no particular order

14
C4H4F2N2O2
C 0.025 -0.722 -1.170
C 0.434 -0.265 0.016
O -0.869 1.961 3.728
O -1.432 2.824 1.815
F 1.123 -1.180 -3.170
H -1.283 1.070 0.348
H 1.365 -0.593 0.462
C -0.351 0.697 0.765
N 0.080 1.091 1.904
H -0.905 -0.398 -1.619
H 1.748 -2.001 -1.467
F 0.077 -2.818 -2.179
C 0.821 -1.705 -1.955
N -0.833 2.039 2.525

Bonds of each atom but hydrogen, with their lengths:
C1: C2 1.335, H10 1.082, C13 1.489
C2: C1 1.335, H7 1.083, C8 1.450
O3: N14 1.206
O4: N14 1.216
F5: C13 1.358
C8: C2 1.450, H6 1.087, N9 1.280
N9: C8 1.280, N14 1.455
F12: C13 1.357
C13: C1 1.489, F5 1.358, H11 1.089, F12 1.357
N14: O3 1.206, O4 1.216, N9 1.455

Double bonds: C1=C2, O4=N14, C8=N9

SMILES: O=[N+]([O-])/N=C/C=C/C(F)F

Atoms in the order of the SMILES: O4, N14, O3, N9, C8, C2, C1, C13, F5, F12

19
C6H9NO3
H -2.086 1.554 2.211
C -0.368 0.169 -1.966
N -0.352 0.246 0.904
H -2.177 0.177 3.321
O -0.179 0.013 -3.290
O 0.565 -0.220 2.930
H 2.372 -0.434 -2.523
H -0.935 0.438 -3.716
H 1.493 -1.950 -2.469
H 1.419 -0.795 0.793
O -1.346 0.754 -1.537
H -1.103 0.670 0.376
C 1.842 -1.117 -1.860
C 0.643 -0.358 0.180
H -1.177 1.562 3.741
C 0.701 -0.431 -1.167
C -1.523 0.947 2.915
H 2.547 -1.500 -1.126
C -0.333 0.275 2.283

Bonds of each atom but hydrogen, with their lengths:
C2: O5 1.346, O11 1.218, C16 1.463
N3: H12 1.011, C14 1.371, C19 1.379
O5: C2 1.346, H8 0.966
O6: C19 1.212
O11: C2 1.218
C13: H7 1.089, H9 1.089, C16 1.501, H18 1.087
C14: N3 1.371, H10 1.081, C16 1.350
C16: C2 1.463, C13 1.501, C14 1.350
C17: H1 1.087, H4 1.089, H15 1.086, C19 1.506
C19: N3 1.379, O6 1.212, C17 1.506

Double bonds: C2=O11, O6=C19, C14=C16

SMILES: CC(=O)N/C=C(/C)C(=O)O

Atoms in the order of the SMILES: C17, C19, O6, N3, C14, C16, C13, C2, O11, O5